Calculated proton affinities (gas phase, 298.15 K, ±2 kJ/mol):

O=C(O)c1cc2cccc(-c3ccccc3)c2[nH]1

ion formed: atom; proton affinity (kJ/mol)
OC(=[OH+])c1cc2cccc(-c3ccccc3)c2[nH]1: O; 851.1

O=C(O)c1cc2cccc(C(=O)O)c2[nH]1

O=C(O)c1cccc2cc(C(O)=[OH+])[nH]c12: O; 841.4
O=C(O)c1cc2cccc(C(O)=[OH+])c2[nH]1: O; 830.7

O=C(O)c1cc2cccc(CO)c2[nH]1

OCc1cccc2cc(C(O)=[OH+])[nH]c12: O; 854.6

O=C(O)c1cc2cccc(S)c2[nH]1

O=C(O)c1cc2cccc([SH2+])c2[nH]1: S; 785.7

O=C(O)c1cc2cccc([N+](=O)[O-])c2[nH]1

O=[N+]([O-])c1cccc2cc(C(O)=[OH+])[nH]c12: O; 814.9

O=C(O)c1cc2ccccc2[nH]1

OC(=[OH+])c1cc2ccccc2[nH]1: O; 847.0

O=C(O)c1cccc2cc(-c3ccccc3)[nH]c12

OC(=[OH+])c1cccc2cc(-c3ccccc3)[nH]c12: O; 848.2

O=C(O)c1cccc2cc(CO)[nH]c12

OCc1cc2cccc(C(O)=[OH+])c2[nH]1: O; 851.4